Computed effects of one substituent (gas phase, 298.15 K, ±2 kJ/mol):

Deprotonation enthalpy:

substituent	molecule	product	deprotonation enthalpy (kJ/mol)
carbamoyl	C=CCCC(=O)OC(C=C)C(N)=O	C=CC[CH-]C(=O)OC(C=C)C(N)=O	1483
chloromethyl	C=CCCC(=O)OC(C=C)CCl	C=CC[CH-]C(=O)OC(C=C)CCl	1509
2-furyl	C=CCCC(=O)OC(C=C)c1ccco1	C=CC[CH-]C(=O)OC(C=C)c1ccco1	1523
4-aminophenyl	C=CCCC(=O)OC(C=C)c1ccc(N)cc1	C=CC[CH-]C(=O)OC(C=C)c1ccc(N)cc1	1529
H	C=CCCC(=O)OCC=C	C=CC[CH-]C(=O)OCC=C	1532

substituent	molecule	product	deprotonation enthalpy (kJ/mol)
carboxy	NC(C(=O)O)C(=O)NCS	NC(C(=O)O)C(=O)[N-]CS	1402
fluoro	NC(F)C(=O)NCS	NC(F)C(=O)[N-]CS	1440
methylthio	CSC(N)C(=O)NCS	CSC(N)C(=O)[N-]CS	1443
methoxycarbonyl	COC(=O)C(N)C(=O)NCS	COC(=O)C(N)C(=O)[N-]CS	1454
dimethylamino	CN(C)C(N)C(=O)NCS	CN(C)C(N)C(=O)[N-]CS	1471

Proton affinity:

substituent	molecule	product	proton affinity (kJ/mol)
carboxy	NC(=O)N1CC(C(=O)O)CC1=O	NC(=O)N1CC(C(=O)O)CC1=[OH+]	875
vinyl	C=CC1CC(=O)N(C(N)=O)C1	C=CC1CC(=[OH+])N(C(N)=O)C1	888
aminomethyl	NCC1CC(=O)N(C(N)=O)C1	NCC1CC(=[OH+])N(C(N)=O)C1	899
hydroxymethyl	NC(=O)N1CC(CO)CC1=O	NC(=O)N1CC(CO)CC1=[OH+]	905
benzyl	NC(=O)N1CC(Cc2ccccc2)CC1=O	NC(=O)N1CC(Cc2ccccc2)CC1=[OH+]	906